Computed effects of one substituent (isolated molecules, 298.15 K, ±2 kJ/mol)

**Bond dissociation enthalpy**

substituent	molecule	product	bond dissociation enthalpy (kJ/mol)
aminomethyl	CC(=O)c1ccc2c(CN)c[nH]c2c1	CC(=O)c1[c]cc2c(CN)c[nH]c2c1 + [H]	469
acetyl	CC(=O)c1ccc2c(C(C)=O)c[nH]c2c1	CC(=O)c1[c]cc2c(C(C)=O)c[nH]c2c1 + [H]	469
tert-butyl	CC(=O)c1ccc2c(C(C)(C)C)c[nH]c2c1	CC(=O)c1[c]cc2c(C(C)(C)C)c[nH]c2c1 + [H]	469
cyclopropyl	CC(=O)c1ccc2c(C3CC3)c[nH]c2c1	CC(=O)c1[c]cc2c(C3CC3)c[nH]c2c1 + [H]	469
methoxycarbonyl	COC(=O)c1c[nH]c2cc(C(C)=O)ccc12	COC(=O)c1c[nH]c2cc(C(C)=O)[c]cc12 + [H]	469
methylthio	CSc1c[nH]c2cc(C(C)=O)ccc12	CSc1c[nH]c2cc(C(C)=O)[c]cc12 + [H]	469
formyl	CC(=O)c1ccc2c(C=O)c[nH]c2c1	CC(=O)c1[c]cc2c(C=O)c[nH]c2c1 + [H]	469
hydroxymethyl	CC(=O)c1ccc2c(CO)c[nH]c2c1	CC(=O)c1[c]cc2c(CO)c[nH]c2c1 + [H]	469
ethynyl	C#Cc1c[nH]c2cc(C(C)=O)ccc12	C#Cc1c[nH]c2cc(C(C)=O)[c]cc12 + [H]	470
bromo	CC(=O)c1ccc2c(Br)c[nH]c2c1	CC(=O)c1[c]cc2c(Br)c[nH]c2c1 + [H]	470
acetamido	CC(=O)Nc1c[nH]c2cc(C(C)=O)ccc12	CC(=O)Nc1c[nH]c2cc(C(C)=O)[c]cc12 + [H]	470
nitro	CC(=O)c1ccc2c([N+](=O)[O-])c[nH]c2c1	CC(=O)c1[c]cc2c([N+](=O)[O-])c[nH]c2c1 + [H]	470

**Deprotonation enthalpy**

substituent	molecule	product	deprotonation enthalpy (kJ/mol)
carboxy	NCC(=O)CC(=O)O	NCC(=O)[CH-]C(=O)O	1371
acetyl	CC(=O)CC(=O)CN	CC(=O)[CH-]C(=O)CN	1415
4-chlorophenyl	NCC(=O)Cc1ccc(Cl)cc1	NCC(=O)[CH-]c1ccc(Cl)cc1	1429
trifluoromethyl	NCC(=O)CC(F)(F)F	NCC(=O)[CH-]C(F)(F)F	1444
acetamido	CC(=O)NCC(=O)CN	CC(=O)N[CH-]C(=O)CN	1460
chloro	NCC(=O)CCl	NCC(=O)[CH-]Cl	1473
bromo	NCC(=O)CBr	NCC(=O)[CH-]Br	1478
tert-butyl	CC(C)(C)CC(=O)CN	CC(C)(C)[CH-]C(=O)CN	1505
fluoro	NCC(=O)CF	NCC(=O)[CH-]F	1507
cyclopropyl	NCC(=O)CC1CC1	NCC(=O)[CH-]C1CC1	1510
dimethylamino	CN(C)CC(=O)CN	CN(C)[CH-]C(=O)CN	1516
H	CC(=O)CN	[CH2-]C(=O)CN	1525

**Proton affinity**

substituent	molecule	product	proton affinity (kJ/mol)
trifluoromethoxy	CC(=O)OCCOC(F)(F)F	CC(=O)[OH+]CCOC(F)(F)F	744
H	ethyl acetate (CCOC(C)=O)	CC[OH+]C(C)=O	754
difluoromethyl	CC(=O)OCCC(F)F	CC(=O)[OH+]CCC(F)F	755
bromo	CC(=O)OCCBr	CC(=O)[OH+]CCBr	757
4-(trifluoromethyl)phenyl	CC(=O)OCCc1ccc(C(F)(F)F)cc1	CC(=O)[OH+]CCc1ccc(C(F)(F)F)cc1	759
isopropenyl	C=C(C)CCOC(C)=O	C=C(C)CC[OH+]C(C)=O	779
methylthio	CSCCOC(C)=O	CSCC[OH+]C(C)=O	781
phenyl	CC(=O)OCCc1ccccc1	CC(=O)[OH+]CCc1ccccc1	787
2-furyl	CC(=O)OCCc1ccco1	CC(=O)[OH+]CCc1ccco1	788
4-methoxyphenyl	COc1ccc(CCOC(C)=O)cc1	COc1ccc(CC[OH+]C(C)=O)cc1	789
dihydroxyboryl	CC(=O)OCCB(O)O	CC(=O)[OH+]CCB(O)O	809
benzyl	CC(=O)OCCCc1ccccc1	CC(=O)[OH+]CCCc1ccccc1	812